Interaction energies (computed, gas phase, molecules kept rigid in the shapes that they have in contact, zero with the same shapes far apart, from a machine-learned potential, ±0.004 eV)

OC[C@@H]([SiH3])Cl and methane (C), Cl···C:

| distance (Å) | energy (eV) |
| --- | --- |
| 3.54 | -0.030 |
| 3.74 | -0.057 |
| 3.94 | -0.064 |
| 4.14 | -0.060 |
| 4.34 | -0.052 |
| 4.64 | -0.039 |
| 4.94 | -0.028 |
| 5.44 | -0.015 |
| 5.94 | -0.008 |
| 6.94 | -0.003 |
| 7.94 | -0.001 |
| 9.94 | 0.000 |

thiophene (c1ccsc1) and toluene (Cc1ccccc1), S···C:

| distance (Å) | energy (eV) |
| --- | --- |
| 3.29 | -0.099 |
| 3.49 | -0.170 |
| 3.69 | -0.186 |
| 3.89 | -0.177 |
| 4.09 | -0.156 |
| 4.39 | -0.123 |
| 4.69 | -0.093 |
| 5.19 | -0.057 |
| 5.69 | -0.035 |
| 6.69 | -0.014 |
| 7.69 | -0.007 |
| 9.69 | -0.002 |